Computed electron affinities of radicals (isolated molecules, 298.15 K, from a machine-learned potential, ±0.02 eV)

radical,anion,electron affinity (eV)
CC(C)(C)CC=N[O],CC(C)(C)CC=N[O-],1.528
CC(C)C(C[CH]C#N)=NO,CC(C)C(C[CH-]C#N)=NO,1.644
CC(C)C(CCC#N)=N[O],CC(C)C(CCC#N)=N[O-],2.008